Bonds broken and formed (calculated, gas phase, 298.15 K, bond dissociation enthalpies in kcal/mol, ±0.6 kcal/mol)

C=C(C=CC1CC1)c1ccc(F)cc1 + ClCl (chlorine) → C=C(C=CC1(Cl)CC1)c1ccc(F)cc1 + Cl (hydrogen chloride); broken C-H in C=C(C=CC1CC1)c1ccc(F)cc1 91.2, Cl-Cl in ClCl (chlorine) 57.8; formed C-Cl in C=C(C=CC1(Cl)CC1)c1ccc(F)cc1 73.9, H-Cl in Cl (hydrogen chloride) 103.0; ΔH 149.0 - 176.9 = -27.9 kcal/mol

C=C(C=CC1CC1)c1ccc([N+](=O)[O-])cc1 + CCl (chloromethane) → C (methane) + C=C(C=CC1CC1)c1ccc([N+](=O)[O-])c(Cl)c1; broken H-C in C=C(C=CC1CC1)c1ccc([N+](=O)[O-])cc1 115.4, C-Cl in CCl (chloromethane) 83.6; formed H-C in C (methane) 104.7, C-Cl in C=C(C=CC1CC1)c1ccc([N+](=O)[O-])c(Cl)c1 92.5; ΔH 199.0 - 197.2 = 1.8 kcal/mol